## Vibrations (computed, isolated molecules, harmonic)

### CC(C)[C@@H]1C[C@H]2CCCCO[C@]2(Cc2nc[nH]n2)C1, C15H25N3O

Frequencies (harmonic, cm-1): 27, 43, 58, 84, 87, 116, 141, 168, 170, 196, 228, 244, 260, 275, 303, 313, 351, 357, 369, 388, 415, 453, 455, 510, 518, 533, 540, 602, 655, 679, 702, 738, 793, 804, 832, 835, 866, 868, 895, 906, 924, 931, 938, 971, 980, 989, 996, 1000, 1010, 1024, 1044, 1071, 1093, 1104, 1108, 1116, 1127, 1146, 1150, 1175, 1180, 1186, 1202, 1208, 1244, 1253, 1257, 1279, 1289, 1300, 1302, 1311, 1331, 1331, 1338, 1341, 1357, 1358, 1369, 1380, 1383, 1392, 1402, 1402, 1405, 1420, 1421, 1468, 1482, 1486, 1491, 1493, 1494, 1500, 1502, 1503, 1511, 1513, 1518, 1523, 1561, 2992, 3012, 3016, 3019, 3025, 3025, 3028, 3028, 3031, 3036, 3037, 3056, 3070, 3073, 3078, 3082, 3092, 3095, 3100, 3111, 3116, 3125, 3133, 3268, 3680
Zero-point energy: 246.9 kcal/mol
Entropy at 298.15 K (vibrations below 60 cm^-1 counted as 60): 563.4 J/(mol K)
Rotational constants (GHz): 0.432, 0.332, 0.215

### CP(C)c1ccc(-c2ccc(C#N)cc2)[nH]1, C13H13N2P

Frequencies (harmonic, cm-1): 18, 34, 56, 71, 103, 138, 157, 177, 202, 208, 233, 270, 273, 316, 345, 406, 444, 458, 479, 540, 554, 558, 572, 646, 655, 681, 694, 727, 738, 786, 792, 832, 844, 853, 872, 891, 918, 939, 969, 971, 976, 987, 1036, 1066, 1083, 1134, 1185, 1201, 1230, 1262, 1298, 1318, 1330, 1332, 1338, 1391, 1435, 1464, 1465, 1467, 1475, 1477, 1481, 1542, 1595, 1615, 1659, 2277, 3031, 3033, 3120, 3120, 3134, 3134, 3184, 3197, 3210, 3212, 3238, 3254, 3654
Zero-point energy: 143.0 kcal/mol
Entropy at 298.15 K (vibrations below 60 cm^-1 counted as 60): 525.7 J/(mol K)
Rotational constants (GHz): 1.780, 0.172, 0.163

### C=C[C@H]1C=C[C@@H](c2ccncc2)C=C1, C13H13N

Frequencies (harmonic, cm-1): 17, 26, 81, 101, 126, 244, 260, 279, 287, 380, 384, 437, 470, 565, 580, 581, 638, 677, 681, 729, 750, 766, 832, 871, 884, 889, 924, 939, 954, 979, 998, 1001, 1003, 1008, 1014, 1019, 1025, 1090, 1104, 1111, 1151, 1186, 1221, 1222, 1238, 1250, 1282, 1298, 1316, 1342, 1359, 1373, 1401, 1439, 1447, 1455, 1528, 1611, 1644, 1682, 1684, 1729, 3003, 3006, 3139, 3148, 3154, 3155, 3168, 3171, 3174, 3176, 3187, 3191, 3237
Zero-point energy: 140.8 kcal/mol
Entropy at 298.15 K (vibrations below 60 cm^-1 counted as 60): 452.9 J/(mol K)
Rotational constants (GHz): 1.674, 0.377, 0.347